Reaction enthalpies from bond strengths (computed, gas phase, 298.15 K, bond dissociation enthalpies in kcal/mol, from a machine-learned potential, ±0.5 kcal/mol)

CC(=O)C(O)C(=O)CO + hydrogen sulfide (S) -> O=C(S)CO + CC(=O)CO: ΔH 1.8 kcal/mol
  broken: C-C in CC(=O)C(O)C(=O)CO 67.3, S-H in hydrogen sulfide (S) 90.9
  formed: C-S in O=C(S)CO 75.5, C-H in CC(=O)CO 80.9

C=CC1CC(C#N)CO1 + chlorine (ClCl) -> N#CC1COC(Cl)C1 + vinyl chloride (C=CCl): ΔH -23.5 kcal/mol
  broken: C-C in C=CC1CC(C#N)CO1 96.3, Cl-Cl in chlorine (ClCl) 57.8
  formed: C-Cl in N#CC1COC(Cl)C1 83.0, C-Cl in vinyl chloride (C=CCl) 94.6

CC#CC=[N+]=[N-] + hydrogen chloride (Cl) -> CC#CCl + diazomethane (C=[N+]=[N-]): ΔH 18.0 kcal/mol
  broken: C-C in CC#CC=[N+]=[N-] 123.0, Cl-H in hydrogen chloride (Cl) 103.0
  formed: C-Cl in CC#CCl 109.7, C-H in diazomethane (C=[N+]=[N-]) 98.3